**Torsional profiles (computed, isolated molecules, the rest relaxed at each angle, atoms numbered as in the SMILES, hydrogens last, from a machine-learned potential, ±0.4 kJ/mol)**

O=CC(=O)c1cccs1:

C2-C3-C5-C6 angle (degrees): relative energy (kJ/mol)
0: 0
30: 5
60: 22
90: 39
120: 25
150: 8
180: 1
210: 8
240: 25
270: 39
300: 22
330: 5

CSCC(F)F:

C1-S2-C3-C4 angle (degrees): relative energy (kJ/mol)
0: 16
30: 10
60: 2
90: 0
120: 7
150: 8
180: 7
210: 8
240: 7
270: 0
300: 2
330: 10